## Conformers (calculated, gas phase, atoms numbered as in the SMILES, hydrogens last, ±0.004 eV)

### Nc1ccncc1-c1ccccc1

conformer	shape	ΔE (eV)
1	H14-N1-C2-C3 24°; C6-C7-C8-C9 -51°	0.000
2	H14-N1-C2-C3 23°; C6-C7-C8-C9 59°	0.029

### O=C([C@@H]1CCOC1)[C@@H]1[C@@H]2CCCCS[C@@H]21

conformer	shape	ΔE (eV)
1	O1-C2-C3-C4 16°; O1-C2-C8-C9 -37°	0.000
2	O1-C2-C3-C4 -113°; O1-C2-C8-C9 30°	0.004
3	O1-C2-C3-C4 43°; O1-C2-C8-C9 -42°	0.005
4	O1-C2-C3-C4 99°; O1-C2-C8-C9 24°	0.023

### O=C([C@@H]1CCOC1)[C@@H]1[C@@H]2CCCCS[C@H]21

conformer	shape	ΔE (eV)
1	O1-C2-C3-C4 0°; O1-C2-C8-C9 51°	0.000
2	O1-C2-C3-C4 6°; O1-C2-C8-C9 51°	0.046
3	O1-C2-C3-C4 -118°; O1-C2-C8-C9 47°	0.057
4	O1-C2-C3-C4 -105°; O1-C2-C8-C9 57°	0.057
5	O1-C2-C3-C4 1°; O1-C2-C8-C9 51°	0.061

### OCO[C@@]12CCC[C@H]1COC2

conformer	shape	ΔE (eV)
1	H12-O1-C2-O3 -65°; O1-C2-O3-C4 -92°; C2-O3-C4-C5 63°	0.000
2	H12-O1-C2-O3 55°; O1-C2-O3-C4 86°; C2-O3-C4-C5 78°	0.008
3	H12-O1-C2-O3 -67°; O1-C2-O3-C4 -61°; C2-O3-C4-C5 110°	0.029
4	H12-O1-C2-O3 74°; O1-C2-O3-C4 -72°; C2-O3-C4-C5 -162°; hydrogen bond O1-H···O10 1.90 Å	0.078
5	H12-O1-C2-O3 88°; O1-C2-O3-C4 -62°; C2-O3-C4-C5 100°	0.104

### N#C[C@@H]1SCC[C@@H]2c3ccccc3N[C@@H]12

conformer	shape	ΔE (eV)
1	C2 on C3 equatorial; C8 on C7 equatorial; N14 on C15 equatorial	0.000
2	differs in other angles	0.156
3	C2 on C3 equatorial; C8 on C7 equatorial; N14 on C15 equatorial	0.232

### N#C[C@@H]1SCC[C@@H]2c3ccccc3N[C@H]12

conformer	shape	ΔE (eV)
1	C2 on C3 equatorial; C8 on C7 equatorial; N14 on C15 axial	0.000
2	differs in other angles	0.056
3	differs in other angles	0.063
4	differs in other angles	0.119